Calculated reaction thermochemistry (isolated molecules, 298.15 K, ±0.6 kcal/mol)

| reaction | reaction enthalpy (kcal/mol) | ΔG (kcal/mol) | log10 K |
| --- | --- | --- | --- |
| O=[N+]([O-])c1cc(Cl)[nH]n1 + 3 hydrogen, [H][H] → Nc1cc(Cl)[nH]n1 + 2 water, O | -115.3 | -112.1 | 82.2 |
| O=[N+]([O-])c1cc(Cl)[nH]n1 + chlorine, ClCl → O=[N+]([O-])c1n[nH]c(Cl)c1Cl + hydrogen chloride, Cl | -21.3 | -20.8 | 15.2 |
| O=[N+]([O-])c1cc(Cl)[nH]n1 + nitric acid, O[N+](=O)[O-] → O=[N+]([O-])c1n[nH]c(Cl)c1[N+](=O)[O-] + water, O | -15.6 | -14.1 | 10.3 |